Conformers (computed, gas phase, atoms numbered as in the SMILES, hydrogens last, ±0.1 kcal/mol)

CC(C)(C)[C@H]1C[C@H]([N+](=O)[O-])[C@H]1NC(=O)c1nn[nH]n1:

conformer,shape,ΔE (kcal/mol)
1,C1-C2-C5-C6 -52°; C6-C7-N8-O9 139°; C7-C11-N12-C13 -153°; C11-N12-C13-O14 0°; N12-C13-C15-N16 4°,0.00
2,C1-C2-C5-C6 68°; C6-C7-N8-O9 3°; C7-C11-N12-C13 -159°; C11-N12-C13-O14 -6°; N12-C13-C15-N16 2°,0.22
3,C1-C2-C5-C6 -174°; C6-C7-N8-O9 144°; C7-C11-N12-C13 -160°; C11-N12-C13-O14 -2°; N12-C13-C15-N16 -180°,1.82
4,C1-C2-C5-C6 -176°; C6-C7-N8-O9 -34°; C7-C11-N12-C13 -145°; C11-N12-C13-O14 2°; N12-C13-C15-N16 4°,2.56
5,C1-C2-C5-C6 65°; C6-C7-N8-O9 22°; C7-C11-N12-C13 32°; C11-N12-C13-O14 3°; N12-C13-C15-N16 -2°,2.73

CC(C)(C)[C@H]1C[C@]1(CSc1cccc2cncnc12)S(C)(=O)=O:

conformer,shape,ΔE (kcal/mol)
1,C1-C2-C5-C6 80°; C6-C7-C8-S9 148°; C7-C8-S9-C10 167°; C8-S9-C10-C11 -121°; C6-C7-S20-C21 -137°,0.00
2,C1-C2-C5-C6 78°; C6-C7-C8-S9 141°; C7-C8-S9-C10 113°; C8-S9-C10-C11 -13°; C6-C7-S20-C21 -144°,0.00
3,C1-C2-C5-C6 -17°; C6-C7-C8-S9 -42°; C7-C8-S9-C10 -169°; C8-S9-C10-C11 -120°; C6-C7-S20-C21 86°,0.01
4,C1-C2-C5-C6 -138°; C6-C7-C8-S9 -54°; C7-C8-S9-C10 -178°; C8-S9-C10-C11 123°; C6-C7-S20-C21 78°,0.67

CC(C)(C)[C@H]1C[C@@]1(CSc1cccc2cncnc12)S(C)(=O)=O:

conformer,shape,ΔE (kcal/mol)
1,C1-C2-C5-C6 -31°; C6-C7-C8-S9 -165°; C7-C8-S9-C10 59°; C8-S9-C10-C11 -125°; C6-C7-S20-C21 -108°,0.00
2,C1-C2-C5-C6 -33°; C6-C7-C8-S9 -148°; C7-C8-S9-C10 179°; C8-S9-C10-C11 -120°; C6-C7-S20-C21 -113°,1.88
3,C1-C2-C5-C6 -2°; C6-C7-C8-S9 47°; C7-C8-S9-C10 176°; C8-S9-C10-C11 0°; C6-C7-S20-C21 -83°,2.53
4,C1-C2-C5-C6 84°; C6-C7-C8-S9 -148°; C7-C8-S9-C10 158°; C8-S9-C10-C11 123°; C6-C7-S20-C21 -110°,2.81
5,C1-C2-C5-C6 -31°; C6-C7-C8-S9 -44°; C7-C8-S9-C10 73°; C8-S9-C10-C11 -133°; C6-C7-S20-C21 -99°,3.76